## Isomers, computed (gas phase, 298.15 K, ±0.9 kJ/mol)

### C9H11F3O3

{"isomer": "C=C[C@@H](OC/C=C/[C@H]1CO1)OC(F)(F)F", "enthalpy_above_the_lowest_of_these_kj_per_mol": 0}
{"isomer": "C=C[C@@H](OC/C=C/[C@@H]1CO1)OC(F)(F)F", "enthalpy_above_the_lowest_of_these_kj_per_mol": 2}
{"isomer": "C=C[C@@H](OC/C=C\\[C@H]1CO1)OC(F)(F)F", "enthalpy_above_the_lowest_of_these_kj_per_mol": 7}
{"isomer": "C=C[C@@H](OC/C=C\\[C@@H]1CO1)OC(F)(F)F", "enthalpy_above_the_lowest_of_these_kj_per_mol": 12}

### C6H8O2

{"isomer": "C=CC(=O)/C=C/CO", "enthalpy_above_the_lowest_of_these_kj_per_mol": 0}
{"isomer": "C=CC(=O)/C=C\\CO", "enthalpy_above_the_lowest_of_these_kj_per_mol": 1}